## Bond dissociation enthalpies, calculated (gas phase, 298.15 K, ±2 kJ/mol)

### NCc1occ(N)c1C=CC12CCCCC1COCN2

bond	radicals formed	bond dissociation enthalpy (kJ/mol)
C-N	amino radical, [NH2] + [CH2]c1occ(N)c1C=CC12CCCCC1COCN2	282.7
C-C	[CH2]N + Nc1co[c]c1C=CC12CCCCC1COCN2	441.7
C-N	NCc1oc[c]c1C=CC12CCCCC1COCN2 + amino radical, [NH2]	450.6
C-C	NCc1[c]c(N)co1 + [CH]=CC12CCCCC1COCN2	526.4
C-C	[CH]=Cc1c(N)coc1CN + C1CCC2COCN[C]2C1	390.4
N-H	[NH]Cc1occ(N)c1C=CC12CCCCC1COCN2 + hydrogen atom, [H]	418.8
C-H	N[CH]c1occ(N)c1C=CC12CCCCC1COCN2 + hydrogen atom, [H]	339.1
C-H	NCc1o[c]c(N)c1C=CC12CCCCC1COCN2 + hydrogen atom, [H]	502.2
N-H	[NH]c1coc(CN)c1C=CC12CCCCC1COCN2 + hydrogen atom, [H]	365.0
C-H	NCc1occ(N)c1[C]=CC12CCCCC1COCN2 + hydrogen atom, [H]	440.7
C-H	NCc1occ(N)c1C=[C]C12CCCCC1COCN2 + hydrogen atom, [H]	454.6
C-H	NCc1occ(N)c1C=CC12[CH]CCCC1COCN2 + hydrogen atom, [H]	416.5
C-H	NCc1occ(N)c1C=CC12C[CH]CCC1COCN2 + hydrogen atom, [H]	412.4
C-H	NCc1occ(N)c1C=CC12CC[CH]CC1COCN2 + hydrogen atom, [H]	412.2
C-H	NCc1occ(N)c1C=CC12CCC[CH]C1COCN2 + hydrogen atom, [H]	413.3
C-H	NCc1occ(N)c1C=CC12CCCC[C]1COCN2 + hydrogen atom, [H]	407.7
C-H	NCc1occ(N)c1C=CC12CCCCC1[CH]OCN2 + hydrogen atom, [H]	402.8
C-H	NCc1occ(N)c1C=CC12CCCCC1CO[CH]N2 + hydrogen atom, [H]	389.3
N-H	NCc1occ(N)c1C=CC12CCCCC1COC[N]2 + hydrogen atom, [H]	411.3

### NCc1oncc1O

bond	radicals formed	bond dissociation enthalpy (kJ/mol)
C-N	amino radical, [NH2] + [CH2]c1oncc1O	310.4
C-C	[CH2]N + Oc1[c]onc1	456.3
C-O	NCc1[c]cno1 + hydroxyl radical, [OH]	488.5
N-H	[NH]Cc1oncc1O + hydrogen atom, [H]	420.5
C-H	N[CH]c1oncc1O + hydrogen atom, [H]	347.8
C-H	NCc1on[c]c1O + hydrogen atom, [H]	491.4
O-H	NCc1oncc1[O] + hydrogen atom, [H]	355.9

### NCc1scnc1NO

bond	radicals formed	bond dissociation enthalpy (kJ/mol)
C-N	amino radical, [NH2] + [CH2]c1scnc1NO	305.5
C-C	[CH2]N + ONc1[c]scn1	418.9
C-N	NCc1[c]ncs1 + [NH]O	371.1
N-O	[NH]c1ncsc1CN + hydroxyl radical, [OH]	199.0
N-H	[NH]Cc1scnc1NO + hydrogen atom, [H]	430.1
C-H	N[CH]c1scnc1NO + hydrogen atom, [H]	336.4
C-H	NCc1s[c]nc1NO + hydrogen atom, [H]	467.4
N-H	NCc1scnc1[N]O + hydrogen atom, [H]	314.9
O-H	NCc1scnc1N[O] + hydrogen atom, [H]	304.0